## Conformers, calculated (gas phase, atoms numbered as in the SMILES, hydrogens last, ±0.4 kJ/mol)

### O=C(N[C@]12SCC[C@H]1CO[C@@H]2C(=O)O)c1cnc2nnoc2c1

{"conformer": "1", "shape": "O1-C2-N3-C4 2°; C2-N3-C4-S5 62°; O10-C11-C12-O13 -62°; C11-C12-O14-H33 180°; O1-C2-C15-C16 165°; hydrogen bond N3-H···O13 1.94 Å", "delta_e_kj_per_mol": 0.0}
{"conformer": "2", "shape": "O1-C2-N3-C4 -7°; C2-N3-C4-S5 -56°; O10-C11-C12-O13 -42°; C11-C12-O14-H33 179°; O1-C2-C15-C16 -157°", "delta_e_kj_per_mol": 1.7}
{"conformer": "3", "shape": "O1-C2-N3-C4 -13°; C2-N3-C4-S5 179°; O10-C11-C12-O13 180°; C11-C12-O14-H33 -8°; O1-C2-C15-C16 -41°; hydrogen bond O14-H···O10 1.95 Å", "delta_e_kj_per_mol": 1.9}
{"conformer": "4", "shape": "O1-C2-N3-C4 -12°; C2-N3-C4-S5 -65°; O10-C11-C12-O13 -31°; C11-C12-O14-H33 7°; O1-C2-C15-C16 -156°; hydrogen bond O14-H···O1 1.97 Å", "delta_e_kj_per_mol": 3.2}
{"conformer": "5", "shape": "O1-C2-N3-C4 -7°; C2-N3-C4-S5 -55°; O10-C11-C12-O13 -43°; C11-C12-O14-H33 180°; O1-C2-C15-C16 29°", "delta_e_kj_per_mol": 4.3}

### O=C(N[C@]12SCO[C@H]1c1ccnnc12)c1ncncn1

{"conformer": "1", "shape": "O1-C2-N3-C4 -2°; C2-N3-C4-S5 175°; O1-C2-C15-N16 -176°", "delta_e_kj_per_mol": 0.0}
{"conformer": "2", "shape": "O1-C2-N3-C4 5°; C2-N3-C4-S5 67°; O1-C2-C15-N16 -176°", "delta_e_kj_per_mol": 4.2}

### O=C(N[C@]12SCO[C@@H]1c1ccnnc12)c1ncncn1

{"conformer": "1", "shape": "O1-C2-N3-C4 -10°; C2-N3-C4-S5 -77°; O1-C2-C15-N16 172°", "delta_e_kj_per_mol": 0.0}
{"conformer": "2", "shape": "O1-C2-N3-C4 -2°; C2-N3-C4-S5 143°; O1-C2-C15-N16 1°", "delta_e_kj_per_mol": 0.9}
{"conformer": "3", "shape": "O1-C2-N3-C4 171°; C2-N3-C4-S5 -93°; O1-C2-C15-N16 -128°", "delta_e_kj_per_mol": 5.7}